# Conformers (calculated, isolated molecules, atoms numbered as in the SMILES, hydrogens last, machine-learned potential, ±0.4 kJ/mol)

## CO[C@@H]1CCCNC[C@@H](/N=C\[C@@]23C[C@@H]2CCCSC[C@H]3N(C)C)C1

conformer: shape | ΔE (kJ/mol)
1: C1-O2-C3-C4 -67°; C8-C9-N10-C11 -118°; N10-C11-C12-C13 -117°; C19-C20-N21-C22 -176° | 0.00
2: C1-O2-C3-C4 -144°; C8-C9-N10-C11 -120°; N10-C11-C12-C13 61°; C19-C20-N21-C22 -67° | 8.26
3: C1-O2-C3-C4 -62°; C8-C9-N10-C11 -130°; N10-C11-C12-C13 64°; C19-C20-N21-C22 76° | 14.36
4: C1-O2-C3-C4 -72°; C8-C9-N10-C11 -129°; N10-C11-C12-C13 63°; C19-C20-N21-C22 -72° | 22.83
5: C1-O2-C3-C4 -73°; C8-C9-N10-C11 -172°; N10-C11-C12-C13 32°; C19-C20-N21-C22 50° | 31.64

## CO[C@@H]1CCCNC[C@@H](/N=C\[C@@]23C[C@H]2CCCSC[C@@H]3N(C)C)C1

1: C1-O2-C3-C4 -82°; C8-C9-N10-C11 -124°; N10-C11-C12-C13 53°; C19-C20-N21-C22 163°; hydrogen bond N7-H···O2 2.07 Å | 0.00
2: C1-O2-C3-C4 -67°; C8-C9-N10-C11 -125°; N10-C11-C12-C13 100°; C19-C20-N21-C22 157° | 8.68
3: C1-O2-C3-C4 -157°; C8-C9-N10-C11 -114°; N10-C11-C12-C13 46°; C19-C20-N21-C22 44° | 24.87

## CO[C@@H]1CCCNC[C@H](/N=C/[C@@]23C[C@H]2CCCSC[C@@H]3N(C)C)C1

1: C1-O2-C3-C4 -74°; C8-C9-N10-C11 124°; N10-C11-C12-C13 -21°; C19-C20-N21-C22 23° | 0.00
2: C1-O2-C3-C4 -158°; C8-C9-N10-C11 126°; N10-C11-C12-C13 -19°; C19-C20-N21-C22 24° | 0.79
3: C1-O2-C3-C4 -158°; C8-C9-N10-C11 117°; N10-C11-C12-C13 -26°; C19-C20-N21-C22 23° | 0.95
4: C1-O2-C3-C4 -156°; C8-C9-N10-C11 111°; N10-C11-C12-C13 140°; C19-C20-N21-C22 164° | 2.89
5: C1-O2-C3-C4 -74°; C8-C9-N10-C11 131°; N10-C11-C12-C13 155°; C19-C20-N21-C22 152° | 4.66